Calculated bonds broken and formed (isolated molecules, 298.15 K, bond dissociation enthalpies in kcal/mol, ±0.5 kcal/mol):

C=C(C)CC(=O)NC + C -> C=C(C)CC(C)=O + CN; broken C-N in C=C(C)CC(=O)NC 97.2, C-H in C 104.7; formed C-C in C=C(C)CC(C)=O 84.2, N-H in CN 99.5; ΔH 201.9 - 183.7 = 18.2 kcal/mol